Calculated reaction thermochemistry (isolated molecules, 298.15 K, ±0.019 to 0.05 eV)

reaction: type | heat of reaction (eV) | Gibbs energy of reaction (eV)
CCc1cscc1O + ClCl (chlorine) = Oc1cscc1CCCl + Cl (hydrogen chloride): chlorination of a saturated carbon | -1.257 | -1.242
CCc1cscc1O + ClCl (chlorine) = CC(Cl)c1cscc1O + Cl (hydrogen chloride): chlorination of a saturated carbon | -1.354 | -1.304
CCc1cscc1O + C (methane) = CC (ethane) + Cc1cscc1O: exchange of groups with methane | 0.106 | 0.063
CCc1cscc1O + O[N+](=O)[O-] (nitric acid) = CCc1csc([N+](=O)[O-])c1O + O (water): nitration of the aromatic ring with nitric acid | -1.470 | -1.383
CC(=O)NCOC(=O)C(O)C(C)C + C (methane) = CC (ethane) + CC(C)C(O)C(=O)OCNC=O: exchange of groups with methane | 0.411 | 0.398
CC(=O)NCOC(=O)C(O)C(C)C + ClCl (chlorine) = CC(C)C(O)C(=O)OCNC(=O)CCl + Cl (hydrogen chloride): chlorination of a saturated carbon | -1.109 | -1.056
CC(=O)NCOC(=O)C(O)C(C)C = CC(=O)NCOC(=O)C(=O)C(C)C + [H][H] (hydrogen): loss of hydrogen from the alcohol | 1.016 | 0.613
CC(=O)NCOC(=O)C(O)C(C)C + O (water) = CC(=O)NCO + CC(C)C(O)C(=O)O: hydrolysis of the C(=O)-O bond | 0.142 | 0.058
ClN1CCN(Br)CC1 + ClCl (chlorine) = ClC1CN(Cl)CCN1Br + Cl (hydrogen chloride): chlorination of a saturated carbon | -1.246 | -1.223
ClN1CCN(Br)CC1 + ClCl (chlorine) = ClC1CN(Br)CCN1Cl + Cl (hydrogen chloride): chlorination of a saturated carbon | -1.243 | -1.218
O=NCCCl + O (water) = O=NCCO + Cl (hydrogen chloride): exchange of chlorine for hydroxyl | 0.174 | 0.218
O=NCCCl + C (methane) = CCCl (chloroethane) + CN=O: exchange of groups with methane | 0.068 | -0.019
O=NCCCl + ClCl (chlorine) = O=NC(Cl)CCl + Cl (hydrogen chloride): chlorination of a saturated carbon | -1.181 | -1.166
O=NCCCl + ClCl (chlorine) = O=NCC(Cl)Cl + Cl (hydrogen chloride): chlorination of a saturated carbon | -1.104 | -1.091
NC(=O)CNCCc1ccccc1 + O[N+](=O)[O-] (nitric acid) = NC(=O)CNCCc1ccccc1[N+](=O)[O-] + O (water): nitration of the aromatic ring with nitric acid | -1.253 | -1.154
NC(=O)CNCCc1ccccc1 + C (methane) = CCNCC(N)=O + Cc1ccccc1 (toluene): exchange of groups with methane | 0.174 | 0.010
NC(=O)CNCCc1ccccc1 + ClCl (chlorine) = NC(=O)CNC(Cl)Cc1ccccc1 + Cl (hydrogen chloride): chlorination of a saturated carbon | -1.538 | -1.519
NC(=O)CNCCc1ccccc1 + ClCl (chlorine) = NC(=O)CNCC(Cl)c1ccccc1 + Cl (hydrogen chloride): chlorination of a saturated carbon | -1.293 | -1.260
O=C(Oc1ccccc1)C1CCCC2NCCC2CC1 + ClCl (chlorine) = O=C(Oc1ccccc1)C1CCCC2NCCC2CC1Cl + Cl (hydrogen chloride): chlorination of a saturated carbon | -1.314 | -1.290
O=C(Oc1ccccc1)C1CCCC2NCCC2CC1 + ClCl (chlorine) = O=C(Oc1ccccc1)C1CCC(Cl)C2NCCC2CC1 + Cl (hydrogen chloride): chlorination of a saturated carbon | -1.304 | -1.264
O=C(Oc1ccccc1)C1CCCC2NCCC2CC1 + O[N+](=O)[O-] (nitric acid) = O=C(Oc1ccccc1[N+](=O)[O-])C1CCCC2NCCC2CC1 + O (water): nitration of the aromatic ring with nitric acid | -1.156 | -1.055
O=C(Oc1ccccc1)C1CCCC2NCCC2CC1 + C (methane) = CC1CCCC2NCCC2CC1 + O=COc1ccccc1: exchange of groups with methane | 0.461 | 0.342
COC(=O)c1cccs1 (2-methoxycarbonylthiophene) + C (methane) = COC=O (methyl formate) + Cc1cccs1 (2-methylthiophene): exchange of groups with methane | 0.419 | 0.312
COC(=O)c1cccs1 (2-methoxycarbonylthiophene) + ClCl (chlorine) = COC(=O)c1cc(Cl)cs1 + Cl (hydrogen chloride): chlorination of the aromatic ring | -1.172 | -1.152
COC(=O)c1cccs1 (2-methoxycarbonylthiophene) + O[N+](=O)[O-] (nitric acid) = COC(=O)c1cc([N+](=O)[O-])cs1 + O (water): nitration of the aromatic ring with nitric acid | -1.203 | -1.147
COC(=O)c1cccs1 (2-methoxycarbonylthiophene) + ClCl (chlorine) = O=C(OCCl)c1cccs1 + Cl (hydrogen chloride): chlorination of a saturated carbon | -1.216 | -1.183
NC(=O)c1ccncc1[N+](=O)[O-] + O[N+](=O)[O-] (nitric acid) = NC(=O)c1c([N+](=O)[O-])cncc1[N+](=O)[O-] + O (water): nitration of the aromatic ring with nitric acid | -0.891 | -0.831
NC(=O)c1ccncc1[N+](=O)[O-] + C (methane) = Cc1ccncc1[N+](=O)[O-] + NC=O (formamide): exchange of groups with methane | 0.105 | 0.000
NC(=O)c1ccncc1[N+](=O)[O-] + ClCl (chlorine) = NC(=O)c1cc(Cl)ncc1[N+](=O)[O-] + Cl (hydrogen chloride): chlorination of the aromatic ring | -1.279 | -1.257
NC(=O)c1ccncc1[N+](=O)[O-] + ClCl (chlorine) = NC(=O)c1ccnc(Cl)c1[N+](=O)[O-] + Cl (hydrogen chloride): chlorination of the aromatic ring | -1.193 | -1.168
O=C(O)CC1NC(=O)NC1=O + C (methane) = CCC1NC(=O)NC1=O + O=CO (formic acid): exchange of groups with methane | 0.441 | 0.345
O=C(O)CC1NC(=O)NC1=O + C (methane) = CC(=O)O (acetic acid) + CC1NC(=O)NC1=O: exchange of groups with methane | 0.140 | 0.011
O=C(O)CC1NC(=O)NC1=O = CC1NC(=O)NC1=O + O=C=O (carbon dioxide): loss of carbon dioxide | -0.254 | -0.730
O=C(O)CC1NC(=O)NC1=O + ClCl (chlorine) = O=C(O)CC1(Cl)NC(=O)NC1=O + Cl (hydrogen chloride): chlorination of a saturated carbon | -1.195 | -1.155
NCc1cccc(C(F)F)c1 + ClCl (chlorine) = NC(Cl)c1cccc(C(F)F)c1 + Cl (hydrogen chloride): chlorination of a saturated carbon | -1.464 | -1.417
NCc1cccc(C(F)F)c1 + O[N+](=O)[O-] (nitric acid) = NCc1cccc(C(F)F)c1[N+](=O)[O-] + O (water): nitration of the aromatic ring with nitric acid | -1.120 | -1.024
NCc1cccc(C(F)F)c1 + ClCl (chlorine) = NCc1cc(Cl)cc(C(F)F)c1 + Cl (hydrogen chloride): chlorination of the aromatic ring | -1.259 | -1.238
NCc1cccc(C(F)F)c1 + O[N+](=O)[O-] (nitric acid) = NCc1ccc([N+](=O)[O-])c(C(F)F)c1 + O (water): nitration of the aromatic ring with nitric acid | -1.156 | -1.079
CSC1CC1CF + OO (hydrogen peroxide) = CS(=O)C1CC1CF + O (water): oxidation of the sulfur atom with hydrogen peroxide | -2.295 | -2.221
CSC1CC1CF + [H][H] (hydrogen) = CSCC(C)CF: opening of the three-membered ring with hydrogen | -1.535 | -1.183
CSC1CC1CF + ClCl (chlorine) = CSC1CC1C(F)Cl + Cl (hydrogen chloride): chlorination of a saturated carbon | -1.343 | -1.313
CSC1CC1CF + ClCl (chlorine) = CSC1CC1(Cl)CF + Cl (hydrogen chloride): chlorination of a saturated carbon | -1.231 | -1.182
N#CC1CSCS1 + C (methane) = C#N (hydrogen cyanide) + CC1CSCS1: exchange of groups with methane | 0.204 | 0.195
N#CC1CSCS1 + O (water) = NC(=O)C1CSCS1: addition of water to the C≡N bond | -0.978 | -0.475
N#CC1CSCS1 + ClCl (chlorine) = N#CC1CSC(Cl)S1 + Cl (hydrogen chloride): chlorination of a saturated carbon | -1.147 | -1.115
N#CC1CSCS1 + ClCl (chlorine) = N#CC1(Cl)CSCS1 + Cl (hydrogen chloride): chlorination of a saturated carbon | -1.016 | -0.982